Computed bonds broken and formed (gas phase, 298.15 K, bond dissociation enthalpies in kJ/mol, from a machine-learned potential, ±2 kJ/mol)

N#COCc1ncno1 + [H][H] (hydrogen) -> c1ncon1 + COC#N; broken C-C in N#COCc1ncno1 453, H-H in [H][H] (hydrogen) 435; formed C-H in c1ncon1 500, C-H in COC#N 425; ΔH 888 - 925 = -37 kJ/mol